Reaction enthalpies from bond strengths, computed (isolated molecules, 298.15 K, bond dissociation enthalpies in kcal/mol, ±0.5 kcal/mol):

O=CCC#CCF + Br (hydrogen bromide) -> O=CCBr + C#CCF (fluoromethylacetylene)
Broken: C-C in O=CCC#CCF 117.1, Br-H in Br (hydrogen bromide) 87.2
Formed: C-Br in O=CCBr 61.3, C-H in C#CCF (fluoromethylacetylene) 133.8
ΔH = 204.3 - 195.1 = 9.2 kcal/mol